Tautomers, calculated (gas phase, 298.15 K, ±3 kJ/mol):

| tautomer A | tautomer B | ΔH (A to B) (kJ/mol) | ΔG (A to B) (kJ/mol) |
| --- | --- | --- | --- |
| Cc1cccc(S(=O)(=O)NCC=O)c1 | Cc1cccc(S(=O)(=O)NC=CO)c1 | 27.7 | 25.7 |